# Molecules in contact, calculated (gas phase, best geometry found, against the relaxed molecules far apart, ±0.4 kJ/mol)

pair: energy gained on contact (kJ/mol); closest contact
- C=O with CC(C)C: 6.5; H···H 2.45 Å
- C#CF with CF: 10.0; H···F 2.20 Å
- C[P@@H]CO with S: 13.2; O···H 2.17 Å
- OCCC1C=C1 with S: 13.5; O···H 2.15 Å
- CC(C)=NO with FC(F)F: 16.2; N···H 2.33 Å
- Fc1ccccc1 with Oc1ccccn1: 16.4; H···N 3.22 Å
- C1=CCCC1 with Clc1ccccc1: 16.8; H···H 2.71 Å
- CC=C=CN with ClC(Cl)Cl: 21.9; N···H 2.24 Å
- OC1C=CC=C1 with COC=O: 24.5; H···O 2.03 Å
- CC#N with N#Cc1ccccc1: 26.5; N···H 2.38 Å
- C=C[C@@H](O)Cl with CCO: 38.7; H···O 1.81 Å
- CN(C)C#[N+][O-] with c1cc[nH]c1: 39.3; O···H 2.10 Å